## Reaction enthalpies from bond strengths, calculated (isolated molecules, 298.15 K, bond dissociation enthalpies in kJ/mol, from a machine-learned potential, ±2 kJ/mol)

O=[N+]([O-])CCl + CCl -> C + O=[N+]([O-])C(Cl)Cl: ΔH 6 kJ/mol
  broken: H-C in O=[N+]([O-])CCl 392, C-Cl in CCl 350
  formed: H-C in C 438, C-Cl in O=[N+]([O-])C(Cl)Cl 298

O=[N+]([O-])COc1ccccc1 + O -> O=[N+]([O-])COc1cccc(O)c1 + [H][H]: ΔH 66 kJ/mol
  broken: C-H in O=[N+]([O-])COc1ccccc1 473, O-H in O 496
  formed: C-O in O=[N+]([O-])COc1cccc(O)c1 468, H-H in [H][H] 435